Conformers, computed (isolated molecules, atoms numbered as in the SMILES, hydrogens last, machine-learned potential, ±0.1 kcal/mol)

**CO[C@H](C)CCC(C)=O**

conformer	shape	relative energy (kcal/mol)
1	C1-O2-C3-C4 -72°; O2-C3-C5-C6 -58°; C3-C5-C6-C7 -70°; C5-C6-C7-C8 171°	0.00
2	C1-O2-C3-C4 -156°; O2-C3-C5-C6 52°; C3-C5-C6-C7 -74°; C5-C6-C7-C8 132°	0.19
3	C1-O2-C3-C4 -90°; O2-C3-C5-C6 -68°; C3-C5-C6-C7 59°; C5-C6-C7-C8 64°	0.42
4	C1-O2-C3-C4 -71°; O2-C3-C5-C6 -59°; C3-C5-C6-C7 -177°; C5-C6-C7-C8 -175°	0.68
5	C1-O2-C3-C4 -168°; O2-C3-C5-C6 56°; C3-C5-C6-C7 -173°; C5-C6-C7-C8 177°	1.24

**CO[C@H](C)CCC(C)C**

conformer	shape	relative energy (kcal/mol)
1	C1-O2-C3-C4 -78°; O2-C3-C5-C6 -64°; C3-C5-C6-C7 175°; C5-C6-C7-C8 62°	0.00
2	C1-O2-C3-C4 -76°; O2-C3-C5-C6 -56°; C3-C5-C6-C7 -56°; C5-C6-C7-C8 179°	0.04
3	C1-O2-C3-C4 -171°; O2-C3-C5-C6 56°; C3-C5-C6-C7 -171°; C5-C6-C7-C8 -62°	0.43
4	C1-O2-C3-C4 -160°; O2-C3-C5-C6 -175°; C3-C5-C6-C7 169°; C5-C6-C7-C8 -176°	0.58
5	C1-O2-C3-C4 -77°; O2-C3-C5-C6 -180°; C3-C5-C6-C7 56°; C5-C6-C7-C8 57°	0.74

**CO[C@H](C)CCC=O**

conformer	shape	relative energy (kcal/mol)
1	C1-O2-C3-C4 -74°; O2-C3-C5-C6 -60°; C3-C5-C6-C7 -72°; C5-C6-C7-O8 -4°	0.00
2	C1-O2-C3-C4 -72°; O2-C3-C5-C6 -58°; C3-C5-C6-C7 -176°; C5-C6-C7-O8 2°	0.52
3	C1-O2-C3-C4 -159°; O2-C3-C5-C6 -165°; C3-C5-C6-C7 74°; C5-C6-C7-O8 4°	1.58
4	C1-O2-C3-C4 -74°; O2-C3-C5-C6 -60°; C3-C5-C6-C7 -174°; C5-C6-C7-O8 -121°	1.86
5	C1-O2-C3-C4 -165°; O2-C3-C5-C6 -177°; C3-C5-C6-C7 171°; C5-C6-C7-O8 -2°	1.96

**CO[C@H](C)CCCl**

conformer	shape	relative energy (kcal/mol)
1	C1-O2-C3-C4 -79°; O2-C3-C5-C6 -59°; C3-C5-C6-Cl7 -65°	0.00
2	C1-O2-C3-C4 -72°; O2-C3-C5-C6 -58°; C3-C5-C6-Cl7 -177°	0.91
3	C1-O2-C3-C4 -79°; O2-C3-C5-C6 177°; C3-C5-C6-Cl7 60°	1.50
4	C1-O2-C3-C4 -168°; O2-C3-C5-C6 55°; C3-C5-C6-Cl7 -175°	1.66
5	C1-O2-C3-C4 -71°; O2-C3-C5-C6 59°; C3-C5-C6-Cl7 -178°	1.82

**CO[C@H](C)CCN(C)C**

conformer	shape	relative energy (kcal/mol)
1	C1-O2-C3-C4 -83°; O2-C3-C5-C6 -63°; C3-C5-C6-N7 -59°; C5-C6-N7-C8 168°	0.00
2	C1-O2-C3-C4 -77°; O2-C3-C5-C6 179°; C3-C5-C6-N7 51°; C5-C6-N7-C8 65°	0.52
3	C1-O2-C3-C4 -157°; O2-C3-C5-C6 -179°; C3-C5-C6-N7 51°; C5-C6-N7-C8 -174°	0.83
4	C1-O2-C3-C4 -75°; O2-C3-C5-C6 -61°; C3-C5-C6-N7 179°; C5-C6-N7-C8 -167°	0.91
5	C1-O2-C3-C4 -94°; O2-C3-C5-C6 -87°; C3-C5-C6-N7 51°; C5-C6-N7-C8 67°	1.71

**CO[C@H](C)CCSC**

conformer	shape	relative energy (kcal/mol)
1	C1-O2-C3-C4 -80°; O2-C3-C5-C6 -61°; C3-C5-C6-S7 -65°; C5-C6-S7-C8 -71°	0.00
2	C1-O2-C3-C4 -80°; O2-C3-C5-C6 -60°; C3-C5-C6-S7 -66°; C5-C6-S7-C8 179°	0.33
3	C1-O2-C3-C4 -74°; O2-C3-C5-C6 -62°; C3-C5-C6-S7 -177°; C5-C6-S7-C8 -70°	0.57
4	C1-O2-C3-C4 -73°; O2-C3-C5-C6 -60°; C3-C5-C6-S7 -175°; C5-C6-S7-C8 -177°	0.79
5	C1-O2-C3-C4 -77°; O2-C3-C5-C6 180°; C3-C5-C6-S7 56°; C5-C6-S7-C8 62°	1.10